Effects of one substituent, computed (isolated molecules, 298.15 K, ±3 kJ/mol)

**Deprotonation enthalpy**

| substituent | molecule | product | deprotonation enthalpy (kJ/mol) |
| --- | --- | --- | --- |
| cyano | CN(C)CC(=O)NCC#N | CN(C)[CH-]C(=O)NCC#N | 1526 |
| ethyl | CCCNC(=O)CN(C)C | CCCNC(=O)[CH-]N(C)C | 1572 |
| carboxy | CN(C)CC(=O)NCC(=O)O | CN(C)[CH-]C(=O)NCC(=O)O | 1485 |
| fluoro | CN(C)CC(=O)NCF | CN(C)[CH-]C(=O)NCF | 1540 |
| H | CNC(=O)CN(C)C | CNC(=O)[CH-]N(C)C | 1578 |
| methylthio | CSCNC(=O)CN(C)C | CSCNC(=O)[CH-]N(C)C | 1545 |
| formyl | CN(C)CC(=O)NCC=O | CN(C)[CH-]C(=O)NCC=O | 1540 |
| nitro | CN(C)CC(=O)NC[N+](=O)[O-] | CN(C)[CH-]C(=O)NC[N+](=O)[O-] | 1516 |
| trifluoromethyl | CN(C)CC(=O)NCC(F)(F)F | CN(C)[CH-]C(=O)NCC(F)(F)F | 1542 |
| 4-aminophenyl | CN(C)CC(=O)NCc1ccc(N)cc1 | CN(C)[CH-]C(=O)NCc1ccc(N)cc1 | 1563 |
| methoxy | COCNC(=O)CN(C)C | COCNC(=O)[CH-]N(C)C | 1551 |
| aminomethyl | CN(C)CC(=O)NCCN | CN(C)[CH-]C(=O)NCCN | 1558 |
| benzyl | CN(C)CC(=O)NCCc1ccccc1 | CN(C)[CH-]C(=O)NCCc1ccccc1 | 1555 |
| ethynyl | C#CCNC(=O)CN(C)C | C#CCNC(=O)[CH-]N(C)C | 1571 |
| acetamido | CC(=O)NCNC(=O)CN(C)C | CC(=O)NCNC(=O)[CH-]N(C)C | 1534 |
| mercapto | CN(C)CC(=O)NCS | CN(C)[CH-]C(=O)NCS | 1541 |
| hydroxymethyl | CN(C)CC(=O)NCCO | CN(C)[CH-]C(=O)NCCO | 1529 |
| amino | CN(C)CC(=O)NCN | CN(C)[CH-]C(=O)NCN | 1558 |
| carbamoyl | CN(C)CC(=O)NCC(N)=O | CN(C)[CH-]C(=O)NCC(N)=O | 1519 |
| isopropyl | CC(C)CNC(=O)CN(C)C | CC(C)CNC(=O)[CH-]N(C)C | 1569 |

| substituent | molecule | product | deprotonation enthalpy (kJ/mol) |
| --- | --- | --- | --- |
| carboxy | NC(=O)CNC(=O)c1cccc(C(=O)O)c1 | NC(=O)C[N-]C(=O)c1cccc(C(=O)O)c1 | 1409 |
| aminomethyl | NCc1cccc(C(=O)NCC(N)=O)c1 | NCc1cccc(C(=O)[N-]CC(N)=O)c1 | 1424 |
| tert-butyl | CC(C)(C)c1cccc(C(=O)NCC(N)=O)c1 | CC(C)(C)c1cccc(C(=O)[N-]CC(N)=O)c1 | 1428 |
| vinyl | C=Cc1cccc(C(=O)NCC(N)=O)c1 | C=Cc1cccc(C(=O)[N-]CC(N)=O)c1 | 1422 |
| cyclopropyl | NC(=O)CNC(=O)c1cccc(C2CC2)c1 | NC(=O)C[N-]C(=O)c1cccc(C2CC2)c1 | 1429 |
| mercapto | NC(=O)CNC(=O)c1cccc(S)c1 | NC(=O)C[N-]C(=O)c1cccc(S)c1 | 1415 |
| formyl | NC(=O)CNC(=O)c1cccc(C=O)c1 | NC(=O)C[N-]C(=O)c1cccc(C=O)c1 | 1400 |
| cyano | N#Cc1cccc(C(=O)NCC(N)=O)c1 | N#Cc1cccc(C(=O)[N-]CC(N)=O)c1 | 1391 |
| methoxycarbonyl | COC(=O)c1cccc(C(=O)NCC(N)=O)c1 | COC(=O)c1cccc(C(=O)[N-]CC(N)=O)c1 | 1414 |
| trifluoromethyl | NC(=O)CNC(=O)c1cccc(C(F)(F)F)c1 | NC(=O)C[N-]C(=O)c1cccc(C(F)(F)F)c1 | 1400 |
| hydroxy | NC(=O)CNC(=O)c1cccc(O)c1 | NC(=O)C[N-]C(=O)c1cccc(O)c1 | 1422 |
| bromo | NC(=O)CNC(=O)c1cccc(Br)c1 | NC(=O)C[N-]C(=O)c1cccc(Br)c1 | 1407 |
| acetyl | CC(=O)c1cccc(C(=O)NCC(N)=O)c1 | CC(=O)c1cccc(C(=O)[N-]CC(N)=O)c1 | 1405 |
| isopropyl | CC(C)c1cccc(C(=O)NCC(N)=O)c1 | CC(C)c1cccc(C(=O)[N-]CC(N)=O)c1 | 1429 |
| methylthio | CSc1cccc(C(=O)NCC(N)=O)c1 | CSc1cccc(C(=O)[N-]CC(N)=O)c1 | 1420 |
| hydroxymethyl | NC(=O)CNC(=O)c1cccc(CO)c1 | NC(=O)C[N-]C(=O)c1cccc(CO)c1 | 1417 |
| methoxy | COc1cccc(C(=O)NCC(N)=O)c1 | COc1cccc(C(=O)[N-]CC(N)=O)c1 | 1426 |
| methylsulfonyl | CS(=O)(=O)c1cccc(C(=O)NCC(N)=O)c1 | CS(=O)(=O)c1cccc(C(=O)[N-]CC(N)=O)c1 | 1394 |
| dimethylamino | CN(C)c1cccc(C(=O)NCC(N)=O)c1 | CN(C)c1cccc(C(=O)[N-]CC(N)=O)c1 | 1435 |
| chloro | NC(=O)CNC(=O)c1cccc(Cl)c1 | NC(=O)C[N-]C(=O)c1cccc(Cl)c1 | 1409 |

**Hydrolysis of the C(=O)-N bond with O**

| substituent | molecule | product | reaction enthalpy (kJ/mol) |
| --- | --- | --- | --- |
| aminomethyl | NCC(N)C(=O)NCC(F)(F)F | NCC(F)(F)F + NCC(N)C(=O)O | 26 |
| cyclopropyl | NC(C(=O)NCC(F)(F)F)C1CC1 | NC(C(=O)O)C1CC1 + NCC(F)(F)F | 27 |
| ethyl | CCC(N)C(=O)NCC(F)(F)F | CCC(N)C(=O)O + NCC(F)(F)F | 26 |
| cyano | N#CC(N)C(=O)NCC(F)(F)F | N#CC(N)C(=O)O + NCC(F)(F)F | 27 |
| hydroxy | NC(O)C(=O)NCC(F)(F)F | NC(O)C(=O)O + NCC(F)(F)F | 31 |
| fluoro | NC(F)C(=O)NCC(F)(F)F | NC(F)C(=O)O + NCC(F)(F)F | 23 |
| isopropyl | CC(C)C(N)C(=O)NCC(F)(F)F | CC(C)C(N)C(=O)O + NCC(F)(F)F | 27 |
| dimethylamino | CN(C)C(N)C(=O)NCC(F)(F)F | CN(C)C(N)C(=O)O + NCC(F)(F)F | 36 |
| phenyl | NC(C(=O)NCC(F)(F)F)c1ccccc1 | NC(C(=O)O)c1ccccc1 + NCC(F)(F)F | 28 |
| H | NCC(=O)NCC(F)(F)F | NCC(=O)O + NCC(F)(F)F | 23 |
| formyl | NC(C=O)C(=O)NCC(F)(F)F | NC(C=O)C(=O)O + NCC(F)(F)F | 27 |
| carboxy | NC(C(=O)O)C(=O)NCC(F)(F)F | NC(C(=O)O)C(=O)O + NCC(F)(F)F | 31 |
| chloro | NC(Cl)C(=O)NCC(F)(F)F | NC(Cl)C(=O)O + NCC(F)(F)F | 22 |
| amino | NC(N)C(=O)NCC(F)(F)F | NC(N)C(=O)O + NCC(F)(F)F | 27 |
| trifluoromethyl | NC(C(=O)NCC(F)(F)F)C(F)(F)F | NC(C(=O)O)C(F)(F)F + NCC(F)(F)F | 25 |
| benzyl | NC(Cc1ccccc1)C(=O)NCC(F)(F)F | NC(Cc1ccccc1)C(=O)O + NCC(F)(F)F | 29 |
| 4-fluorophenyl | NC(C(=O)NCC(F)(F)F)c1ccc(F)cc1 | NC(C(=O)O)c1ccc(F)cc1 + NCC(F)(F)F | 28 |
| tert-butyl | CC(C)(C)C(N)C(=O)NCC(F)(F)F | CC(C)(C)C(N)C(=O)O + NCC(F)(F)F | 24 |
| bromo | NC(Br)C(=O)NCC(F)(F)F | NC(Br)C(=O)O + NCC(F)(F)F | 22 |
| methoxy | COC(N)C(=O)NCC(F)(F)F | COC(N)C(=O)O + NCC(F)(F)F | 30 |